# Conformers, calculated (gas phase, atoms numbered as in the SMILES, hydrogens last, from a machine-learned potential, ±0.1 kcal/mol)

## C#C[C@](N)(O)CN(C)C

conformer	shape	ΔE (kcal/mol)
1	C2-C3-N4-H11 -168°; C2-C3-O5-H13 -93°; C2-C3-C6-N7 81°; C3-C6-N7-C8 149°; hydrogen bond O5-H···N7 2.03 Å	0.00
2	C2-C3-N4-H11 153°; C2-C3-O5-H13 81°; C2-C3-C6-N7 -168°; C3-C6-N7-C8 -89°	1.33
3	C2-C3-N4-H11 -174°; C2-C3-O5-H13 -165°; C2-C3-C6-N7 174°; C3-C6-N7-C8 -130°; hydrogen bond O5-H···N7 2.23 Å	1.65
4	C2-C3-N4-H11 -37°; C2-C3-O5-H13 157°; C2-C3-C6-N7 -73°; C3-C6-N7-C8 91°; hydrogen bond N4-H···N7 2.30 Å	2.02
5	C2-C3-N4-H11 -73°; C2-C3-O5-H13 -89°; C2-C3-C6-N7 77°; C3-C6-N7-C8 -92°; hydrogen bond O5-H···N7 2.07 Å	2.62

## CC(=O)N[C@@H]1C=C[C@@H]([SiH3])C=C1

conformer	shape	ΔE (kcal/mol)
1	C1-C2-N4-C5 173°; C2-N4-C5-C6 -89°	0.00
2	C1-C2-N4-C5 -14°; C2-N4-C5-C6 -90°	2.69
3	C1-C2-N4-C5 180°; C2-N4-C5-C6 63°	3.75
4	C1-C2-N4-C5 0°; C2-N4-C5-C6 64°	4.02

## CC(C)[C@H]1CCN(C(=O)O)C1

conformer	shape	ΔE (kcal/mol)
1	C1-C2-C4-C5 -177°; C6-N7-C8-O9 -179°; N7-C8-O10-H24 180°	0.00
2	C1-C2-C4-C5 60°; C6-N7-C8-O9 -1°; N7-C8-O10-H24 180°	0.02
3	C1-C2-C4-C5 -54°; C6-N7-C8-O9 -180°; N7-C8-O10-H24 180°	1.57
4	C1-C2-C4-C5 -58°; C6-N7-C8-O9 -179°; N7-C8-O10-H24 179°	1.58
5	C1-C2-C4-C5 177°; C6-N7-C8-O9 -1°; N7-C8-O10-H24 -180°	1.59

## CC(=O)O[C@H](Cl)CC1CC1

conformer	shape	ΔE (kcal/mol)
1	C1-C2-O4-C5 177°; C2-O4-C5-Cl6 -84°; O4-C5-C7-C8 -66°; C5-C7-C8-C9 -150°	0.00
2	C1-C2-O4-C5 176°; C2-O4-C5-Cl6 -88°; O4-C5-C7-C8 -68°; C5-C7-C8-C9 86°	0.46
3	C1-C2-O4-C5 177°; C2-O4-C5-Cl6 -83°; O4-C5-C7-C8 -175°; C5-C7-C8-C9 -162°	0.92
4	C1-C2-O4-C5 179°; C2-O4-C5-Cl6 -129°; O4-C5-C7-C8 -64°; C5-C7-C8-C9 87°	0.93
5	C1-C2-O4-C5 178°; C2-O4-C5-Cl6 -149°; O4-C5-C7-C8 -174°; C5-C7-C8-C9 78°	1.11

## CC(=O)N(c1cnc(N(C[C@H]2CCOC2)C(N)=O)nn1)C(C)C

conformer	shape	ΔE (kcal/mol)
1	C1-C2-N4-C5 179°; C2-N4-C5-C6 51°; N7-C8-N9-C10 159°; C8-N9-C10-C11 -80°; N9-C10-C11-C12 -45°; hydrogen bond N17-H···N7 1.92 Å	0.00
2	C1-C2-N4-C5 17°; C2-N4-C5-C6 -115°; N7-C8-N9-C10 4°; C8-N9-C10-C11 101°; N9-C10-C11-C12 -175°; hydrogen bond N17-H···N19 1.87 Å	0.58
3	C1-C2-N4-C5 -1°; C2-N4-C5-C6 107°; N7-C8-N9-C10 -1°; C8-N9-C10-C11 82°; N9-C10-C11-C12 68°; hydrogen bond N17-H···N19 1.87 Å	1.07
4	C1-C2-N4-C5 178°; C2-N4-C5-C6 48°; N7-C8-N9-C10 -180°; C8-N9-C10-C11 -96°; N9-C10-C11-C12 70°; hydrogen bond N17-H···N7 1.89 Å	1.38
5	C1-C2-N4-C5 7°; C2-N4-C5-C6 55°; N7-C8-N9-C10 -1°; C8-N9-C10-C11 82°; N9-C10-C11-C12 67°; hydrogen bond N17-H···N19 1.87 Å	2.35